# Geometry (calculated, isolated molecules, Å, at the energy minimum)

## CNc1ccc2ccccc2c1C(=O)O, C12H11NO2

26
CNc1ccc2ccccc2c1C(=O)O C12H11NO2
C 1.0727 -1.2095 1.1609
C -1.0073 -2.4370 1.5411
C -3.0447 -1.6754 0.5600
H -4.1141 -1.7697 0.4307
C -0.3142 -1.3772 0.9174
C 3.2828 1.9785 -0.4173
O -1.9470 1.1340 -2.1326
C -0.7901 1.5190 -1.5533
H 3.6140 2.8801 -0.9237
H 1.5748 -1.9230 1.8017
H -2.8860 -3.4073 1.8473
H -0.4464 -3.1156 2.1708
H 3.4732 2.1000 0.6505
N 1.8799 1.8015 -0.6980
H -2.9628 0.0382 -0.6699
O -0.2709 2.5595 -1.9322
C -0.9872 -0.4600 0.0666
C 1.1312 0.7820 -0.2214
H -2.1363 1.8285 -2.7765
C 1.7675 -0.1705 0.6327
H 1.3912 2.4718 -1.2713
H 2.8170 -0.0588 0.8545
H 3.8826 1.1430 -0.7828
C -2.3573 -2.5975 1.3660
C -2.3891 -0.6430 -0.0699
C -0.2335 0.6085 -0.5512

Rotational constants (GHz): 0.993, 0.513, 0.341

## C[Si](C)(C)CC(=O)O/N=C/c1cccs1, C10H15NO2SSi

30
C[Si](C)(C)CC(=O)O/N=C/c1cccs1 C10H15NO2SSi
H 1.9181 0.3697 0.4379
N -0.1953 0.5846 1.4078
C 1.3318 -1.1384 1.8483
C -1.8864 2.2077 1.1397
H -0.6968 -0.3063 -1.2796
C -2.4827 3.9973 -0.4405
C -3.3645 3.9163 0.6004
H 2.8115 -3.6156 -0.6073
C 2.3013 -0.9452 -2.3928
S -1.2349 2.8315 -0.3260
H -4.2189 4.5648 0.7107
H -3.5820 2.6436 2.4019
H -0.8197 -1.9129 -2.0073
H -2.5004 4.6839 -1.2699
H 2.0030 -1.4581 -3.3086
O 1.6619 -2.0638 2.5355
Si 1.3731 -1.6263 -0.9249
H 3.0648 -0.9709 0.7168
C -3.0222 2.8840 1.5103
H -1.0154 -1.7128 -0.2660
C -1.2788 1.1039 1.8475
C -0.4599 -1.3611 -1.1368
H 2.1028 0.1190 -2.5268
C 1.7385 -3.4369 -0.6877
C 2.0153 -0.6994 0.6043
H 1.2743 -3.8098 0.2261
H 3.3778 -1.0754 -2.2749
H 1.3608 -4.0237 -1.5265
H -1.7618 0.7263 2.7444
O 0.1848 -0.4760 2.2441

Rotational constants (GHz): 0.867, 0.251, 0.212

## C#C/C=N\C(=O)Cc1ccc(OC)cc1, C12H11NO2

26
C#C/C=N\C(=O)Cc1ccc(OC)cc1 C12H11NO2
H 0.7506 -2.2854 1.7321
O -1.4610 -1.3502 2.4950
H -2.6873 0.3043 2.7543
H 0.2680 -0.0288 -3.2723
H 1.5020 -1.2500 -2.8902
H -1.4598 0.5135 -1.6735
H -2.5479 0.1469 0.4903
C 0.9781 -0.3710 -2.5207
C 0.2826 -1.6707 0.9764
O 3.1996 0.4943 -2.1843
C 2.0174 0.7073 -2.2881
H -3.4936 -1.1547 2.1266
H 0.9072 3.6427 -1.2261
C -0.9559 -1.0888 1.2599
C 1.2936 2.6300 -1.1736
H -2.9478 -1.0963 3.8166
C 1.7173 1.6764 1.2505
C 0.2680 -0.6653 -1.2238
C -0.9659 -0.1022 -0.9325
N 1.4878 2.0138 -2.2724
H 1.8817 1.2747 2.2203
C 0.8839 -1.4570 -0.2495
C -2.7206 -0.7855 2.8027
H 1.8514 -1.8966 -0.4548
C -1.5875 -0.3060 0.3001
C 1.5382 2.1045 0.1369

Rotational constants (GHz): 1.189, 0.393, 0.362